**Computed geometry and vibrations (isolated molecules, Å, at the energy minimum)**

CP(C)c1cc(F)c(S(=O)(=O)Nc2ccns2)cc1Br, C11H11BrFN2O2PS2:

Harmonic vibrations (cm^-1): 18, 20, 37, 52, 66, 110, 121, 126, 127, 138, 182, 194, 214, 244, 247, 265, 270, 284, 290, 313, 316, 342, 371, 417, 456, 464, 499, 534, 549, 569, 603, 622, 640, 652, 671, 688, 699, 722, 727, 742, 772, 800, 833, 848, 881, 890, 907, 915, 919, 926, 944, 971, 1063, 1105, 1129, 1209, 1237, 1242, 1259, 1263, 1297, 1316, 1316, 1331, 1376, 1408, 1455, 1467, 1468, 1475, 1478, 1482, 1487, 1573, 1595, 1632, 3028, 3035, 3116, 3122, 3128, 3146, 3203, 3216, 3220, 3228, 3572
Zero-point energy: 132.8 kcal/mol
Entropy at 298.15 K (vibrations below 60 cm^-1 counted as 60): 619.9 J/(mol K)
Rotational constants (GHz): 0.309, 0.141, 0.135

31
CP(C)c1cc(F)c(S(=O)(=O)Nc2ccns2)cc1Br C11H11BrFN2O2PS2
Br 0.07 1.21 -3.63
F -1.82 0.02 1.90
H -2.95 -2.93 -1.70
H -1.96 -4.00 -2.69
N 0.14 2.11 2.79
C 3.38 0.46 2.63
H 4.07 -0.32 2.92
H -1.93 -1.66 -0.01
H -0.41 1.52 3.40
C 0.53 -2.30 -3.01
H 0.57 -3.17 -3.67
H 1.57 -0.11 3.79
H -0.00 2.74 -1.16
H -1.33 -3.44 -1.14
C 1.44 1.66 2.53
N 3.78 1.37 1.77
C -0.89 1.53 0.36
C -1.51 -0.71 -0.30
C -1.93 -3.15 -2.01
H 0.90 -2.58 -2.03
O -2.05 3.00 2.17
S -0.77 2.79 1.59
C 2.04 0.56 3.10
H 1.16 -1.52 -3.43
P -1.22 -1.74 -2.94
C -1.07 -0.48 -1.61
C -0.43 1.78 -0.93
C -1.42 0.28 0.65
S 2.56 2.44 1.49
O 0.01 3.83 1.03
C -0.54 0.79 -1.89

C=C(C)COC(=N)CCOC, C8H15NO2:

Harmonic vibrations (cm^-1): 22, 50, 68, 74, 111, 130, 164, 190, 222, 251, 277, 308, 322, 401, 438, 502, 546, 577, 681, 724, 840, 854, 902, 913, 925, 978, 1000, 1017, 1026, 1054, 1063, 1086, 1106, 1141, 1170, 1188, 1214, 1258, 1261, 1294, 1322, 1343, 1387, 1417, 1427, 1445, 1460, 1470, 1483, 1485, 1501, 1503, 1507, 1512, 1529, 1710, 1713, 2985, 2999, 3023, 3035, 3045, 3056, 3059, 3101, 3107, 3108, 3132, 3145, 3146, 3234, 3519
Zero-point energy: 141.9 kcal/mol
Entropy at 298.15 K (vibrations below 60 cm^-1 counted as 60): 476.5 J/(mol K)
Rotational constants (GHz): 3.655, 0.381, 0.367

26
C=C(C)COC(=N)CCOC C8H15NO2
C -2.19 -3.61 -1.97
H -2.37 -3.55 -3.04
H 3.34 3.17 1.42
N -1.21 0.27 -0.95
H -0.78 2.28 0.66
H -0.59 -3.61 0.05
C 0.86 3.73 2.03
H -3.13 -3.41 -1.43
C -0.93 -2.62 -0.27
H -1.84 -2.39 0.29
C 0.24 2.06 0.34
H 0.48 -1.70 1.04
O -1.21 -2.64 -1.65
H -1.64 -0.50 -1.44
C -0.28 -0.17 -0.21
H 1.01 -1.80 -0.62
H 1.57 4.32 2.58
H 2.90 2.69 -0.22
H 2.92 1.49 1.06
C 1.25 2.82 1.14
C 0.15 -1.60 0.01
H -1.85 -4.61 -1.71
H 0.31 2.29 -0.72
C 2.69 2.53 0.84
H -0.19 3.90 2.23
O 0.50 0.66 0.52

C[C@H]1C[C@H]2[C@H](C1)[C@@](CO)(CCO)[C@H](Br)N2C(N)=O, C12H21BrN2O3:

Harmonic vibrations (cm^-1): 22, 54, 62, 70, 102, 118, 133, 156, 160, 168, 189, 211, 223, 246, 257, 263, 296, 316, 336, 348, 378, 421, 436, 449, 470, 484, 572, 588, 594, 613, 618, 630, 660, 700, 784, 796, 814, 842, 866, 900, 913, 945, 949, 970, 998, 1008, 1021, 1064, 1081, 1087, 1102, 1106, 1122, 1140, 1148, 1166, 1190, 1196, 1215, 1218, 1227, 1245, 1266, 1273, 1282, 1289, 1297, 1314, 1331, 1333, 1352, 1367, 1376, 1389, 1402, 1404, 1414, 1426, 1433, 1457, 1460, 1481, 1497, 1502, 1505, 1507, 1511, 1527, 1642, 1771, 2980, 2997, 3014, 3026, 3037, 3051, 3062, 3063, 3064, 3079, 3088, 3100, 3109, 3118, 3121, 3127, 3135, 3542, 3667, 3780, 3859
Zero-point energy: 210.6 kcal/mol
Entropy at 298.15 K (vibrations below 60 cm^-1 counted as 60): 583.8 J/(mol K)
Rotational constants (GHz): 0.369, 0.313, 0.206

39
C[C@H]1C[C@H]2[C@H](C1)[C@@](CO)(CCO)[C@H](Br)N2C(N)=O C12H21BrN2O3
H 0.34 1.37 1.24
C -0.30 -0.05 -1.01
H 2.55 -1.51 2.15
H 0.30 -1.53 0.41
C -2.34 0.21 2.13
Br -2.47 2.05 -0.82
N -3.65 0.19 1.69
H 2.65 -1.10 -0.18
H -0.38 1.61 -2.40
H -4.29 0.32 2.45
H -1.68 -1.81 -3.68
H 2.41 0.63 0.04
H 0.46 -1.61 -2.29
H 1.23 0.45 -3.24
H -2.46 -0.41 -0.56
C 0.57 -0.49 0.18
H -2.15 -0.24 -3.01
C 3.22 0.49 2.48
C 2.07 -0.36 0.37
O -2.03 0.17 3.30
H 0.32 -1.24 2.79
H 2.90 1.52 2.31
H 0.79 0.34 3.40
O 1.52 0.79 -2.39
C 2.21 -0.50 1.92
O -0.42 -0.25 -4.17
C -1.30 -0.89 -3.24
N -1.39 0.20 1.12
C -1.65 0.25 -0.27
H -1.02 -2.02 -1.45
H 0.60 1.91 -0.97
C 0.04 0.31 1.35
C 0.33 1.16 -1.71
C 0.78 -0.29 2.52
H -0.93 0.06 -4.92
H 3.35 0.35 3.56
H 4.20 0.37 2.01
H -3.86 0.76 0.88
C -0.51 -1.21 -1.99

C[C@H]1C[C@H]2[C@@H](C1)N(C(N)=O)[C@@H](Br)[C@]2(CO)CCO, C12H21BrN2O3:

Harmonic vibrations (cm^-1): 45, 49, 75, 87, 98, 104, 132, 144, 154, 180, 182, 220, 238, 262, 276, 278, 284, 318, 332, 354, 383, 433, 437, 444, 466, 470, 507, 531, 556, 597, 626, 640, 690, 759, 775, 791, 812, 864, 871, 881, 911, 922, 947, 959, 977, 1017, 1043, 1056, 1062, 1090, 1103, 1107, 1115, 1121, 1142, 1160, 1164, 1185, 1198, 1233, 1235, 1256, 1260, 1284, 1290, 1296, 1304, 1327, 1332, 1341, 1350, 1365, 1378, 1390, 1401, 1404, 1410, 1417, 1418, 1442, 1467, 1480, 1483, 1499, 1503, 1507, 1515, 1536, 1632, 1762, 3017, 3019, 3023, 3025, 3034, 3050, 3058, 3060, 3081, 3094, 3100, 3103, 3105, 3109, 3112, 3115, 3173, 3590, 3710, 3785, 3849
Zero-point energy: 210.7 kcal/mol
Entropy at 298.15 K (vibrations below 60 cm^-1 counted as 60): 580.1 J/(mol K)
Rotational constants (GHz): 0.355, 0.323, 0.304

39
C[C@H]1C[C@H]2[C@@H](C1)N(C(N)=O)[C@@H](Br)[C@]2(CO)CCO C12H21BrN2O3
H -2.70 1.29 -2.37
C 0.82 1.29 -0.24
H 2.13 -1.49 -1.90
H 1.19 -2.54 0.10
C 0.41 0.43 -2.53
H 2.56 -0.99 -0.25
H -2.46 1.56 1.85
H -0.86 -1.29 -1.25
H -1.82 -1.30 2.07
H 1.27 0.93 -2.99
H -0.85 1.61 -3.75
O -1.97 0.68 -2.29
H -2.08 0.06 0.17
H 1.19 -0.92 1.96
C 0.31 -1.56 1.85
H 1.00 2.21 -0.77
C 0.25 -2.09 0.42
H -2.62 3.24 1.64
H 3.49 0.81 -1.09
H -0.54 -3.29 2.82
Br 2.33 1.41 1.13
C -1.05 -0.03 0.51
N -0.43 1.29 0.39
H 1.23 -3.25 2.83
C 0.33 -2.63 2.92
C 0.84 0.02 -1.10
C 2.22 -0.63 -1.22
H -0.66 2.27 -2.13
C -1.05 2.49 0.68
H -0.50 -2.88 0.38
C -0.78 1.35 -2.70
O -0.57 3.56 0.37
H 0.32 -2.20 3.92
C -0.94 -0.67 1.90
C -0.22 -0.92 -0.45
H 0.23 -0.48 -3.09
H -0.90 0.07 2.70
O 3.18 0.23 -1.79
N -2.28 2.37 1.28